Reaction thermochemistry, calculated (gas phase, 298.15 K, machine-learned potential, ±2 kJ/mol)

reaction,heat of reaction (kJ/mol),ΔG (kJ/mol)
O=CC=CCC1CC1 + O ⇌ O=CCC(O)CC1CC1,-38,10
N#CC(O)CC(O)CC1CC1 ⇌ O=CCC(O)CC1CC1 + C#N,54,8
CC(C)CC(O)CC=O ⇌ O=CCC(O)CC1CC1 + [H][H],157,123
C=O + CCC(O)CC1CC1 ⇌ O=CCC(O)CC1CC1 + C,-50,-45
O=C(O)CC(O)C[N+](=O)[O-] + O ⇌ O=CCC(O)C[N+](=O)[O-] + OO,371,364
NCC(O)CC=O + 2 O ⇌ O=CCC(O)C[N+](=O)[O-] + 3 [H][H],441,426
O=CCC=C[N+](=O)[O-] + O ⇌ O=CCC(O)C[N+](=O)[O-],-59,-10
O=[N+]([O-])CC(O)CC(O)O ⇌ O=CCC(O)C[N+](=O)[O-] + O,40,-10
O=CCC(O)C[N+](=O)[O-] + [H][H] ⇌ O=[N+]([O-])CC(O)CCO,-77,-39
O=[N+]([O-])CC(O)CC(O)Cl + Cl ⇌ O=[N+]([O-])CC(O)CCO + ClCl,138,136
CC[N+](=O)[O-] + OCCCO ⇌ O=[N+]([O-])CC(O)CCO + C,-30,-18
O=[N+]([O-])CC=CCO + O ⇌ O=[N+]([O-])CC(O)CCO,-58,-11
O=[N+]([O-])C=CCF + O ⇌ O=[N+]([O-])CC(O)CF,-55,-7
O=C(CF)C[N+](=O)[O-] + [H][H] ⇌ O=[N+]([O-])CC(O)CF,-93,-55
CC(O)C[N+](=O)[O-] + CF ⇌ O=[N+]([O-])CC(O)CF + C,-16,-11
CC[N+](=O)[O-] + OCCF ⇌ O=[N+]([O-])CC(O)CF + C,-21,-10
NCC(O)CS + 2 O ⇌ O=[N+]([O-])CC(O)CS + 3 [H][H],436,421
CC(O)C[N+](=O)[O-] + CS ⇌ O=[N+]([O-])CC(O)CS + C,-14,-4
O=[N+]([O-])C=CCS + O ⇌ O=[N+]([O-])CC(O)CS,-56,-6
O=C(CS)C[N+](=O)[O-] + [H][H] ⇌ O=[N+]([O-])CC(O)CS,-89,-50
O=[N+]([O-])NCC(O)(Cl)CF + Cl ⇌ O=[N+]([O-])NCC(O)CF + ClCl,135,129
O=[N+]([O-])NC(Cl)C(O)CF + Cl ⇌ O=[N+]([O-])NCC(O)CF + ClCl,112,108
O=[N+]([O-])NCC=CF + O ⇌ O=[N+]([O-])NCC(O)CF,-54,-7
O=[N+]([O-])NC=CCF + O ⇌ O=[N+]([O-])NCC(O)CF,-50,-1
OC(Cl)(CBr)CBr + Cl ⇌ OC(CBr)CBr + ClCl,130,128
OC(CCl)CBr + Br ⇌ OC(CBr)CBr + Cl,-9,-9
CCBr + OCCBr ⇌ OC(CBr)CBr + C,-25,-14
OC(CBr)C(Cl)Br + Cl ⇌ OC(CBr)CBr + ClCl,104,102
CCCCC(O)CCl ⇌ OC(CCl)CC1CC1 + [H][H],148,116
ClC=CCC1CC1 + O ⇌ OC(CCl)CC1CC1,-52,-5
OCC(O)CC1CC1 + Cl ⇌ OC(CCl)CC1CC1 + O,-23,-27
OC(CCl)C(Cl)C1CC1 + Cl ⇌ OC(CCl)CC1CC1 + ClCl,123,119
CCC(F)(F)F + OCCF ⇌ OC(CF)CC(F)(F)F + C,-15,-5
O=C(CF)CC(F)(F)F + [H][H] ⇌ OC(CF)CC(F)(F)F,-83,-44
FC=CCC(F)(F)F + O ⇌ OC(CF)CC(F)(F)F,-42,7
FCC=CC(F)(F)F + O ⇌ OC(CF)CC(F)(F)F,-56,-7
OC(CC1CC1)C(F)Cl + Cl ⇌ OC(CF)CC1CC1 + ClCl,130,125
CCC1CC1 + OCCF ⇌ OC(CF)CC1CC1 + C,-29,-20
OC(CF)C(Cl)C1CC1 + Cl ⇌ OC(CF)CC1CC1 + ClCl,128,123
CC(O)CF + CC1CC1 ⇌ OC(CF)CC1CC1 + C,-11,-3
CCF + OCCF ⇌ OC(CF)CF + C,-18,-9
CC(O)CF + CF ⇌ OC(CF)CF + C,-16,-11
O=C(CF)CF + [H][H] ⇌ OC(CF)CF,-88,-50
OC(CF)C(F)Cl + Cl ⇌ OC(CF)CF + ClCl,125,122
FC=CCS + O ⇌ OC(CF)CS,-48,1
CCS + OCCF ⇌ OC(CF)CS + C,-28,-17
O=C(CF)CS + [H][H] ⇌ OC(CF)CS,-78,-39
OC(CS)C(F)Cl + Cl ⇌ OC(CF)CS + ClCl,129,126